# Bond dissociation enthalpy by substituent, computed (gas phase, 298.15 K, machine-learned potential, ±2 kJ/mol)

substituent: molecule; product; bond dissociation enthalpy (kJ/mol)
methylthio: CSCC(O)CSC; [CH2]SC + CSC[CH]O; 325
amino: CSCC(O)CN; CSC[CH]O + [CH2]N; 330
formyl: CSCC(O)CC=O; CSC[CH]O + [CH2]C=O; 330
methoxy: COCC(O)CSC; [CH2]OC + CSC[CH]O; 344
cyclopropyl: CSCC(O)CC1CC1; CSC[CH]O + [CH2]C1CC1; 346
isopropyl: CSCC(O)CC(C)C; CSC[CH]O + [CH2]C(C)C; 357
fluoro: CSCC(O)CF; CSC[CH]O + [CH2]F; 363
benzyl: CSCC(O)CCc1ccccc1; CSC[CH]O + [CH2]Cc1ccccc1; 364